## Bond lengths and angles, computed (gas phase, atoms numbered as in the SMILES, hydrogens last)

### CC/C=C/C=N\P(C)C

bond,length (Å)
C1-C2,1.520
C2-C3,1.495
C3=C4,1.340
C4-C5,1.461
C5=N6,1.279
N6-P7,1.730
P7-C8,1.838
P7-C9,1.826
C1-H10,1.088
C1-H11,1.090
C1-H12,1.089
C2-H13,1.094
C2-H14,1.093
C3-H15,1.087
C4-H16,1.083
C5-H17,1.092
C8-H18,1.090
C8-H19,1.089
C8-H20,1.090
C9-H21,1.090
C9-H22,1.090
C9-H23,1.088

angle,value (degrees)
C1-C2-C3,115.1
C2-C3-C4,126.2
C3-C4-C5,121.0
C4-C5-N6,128.0
C5-N6-P7,121.5
N6-P7-C8,100.1
N6-P7-C9,97.5
C8-P7-C9,98.5

### CC/C=C\C=N\P(C)C

bond,length (Å)
C1-C2,1.528
C2-C3,1.496
C3=C4,1.342
C4-C5,1.457
C5=N6,1.281
N6-P7,1.744
P7-C8,1.830
P7-C9,1.830
C1-H10,1.090
C1-H11,1.089
C1-H12,1.089
C2-H13,1.092
C2-H14,1.088
C3-H15,1.086
C4-H16,1.082
C5-H17,1.094
C8-H18,1.088
C8-H19,1.090
C8-H20,1.090
C9-H21,1.090
C9-H22,1.090
C9-H23,1.089

angle,value (degrees)
C1-C2-C3,111.2
C2-C3-C4,128.0
C3-C4-C5,125.3
C4-C5-N6,120.6
C5-N6-P7,116.1
N6-P7-C8,97.4
N6-P7-C9,97.4
C8-P7-C9,98.3

### CC(=O)OOC(C)=O

bond,length (Å)
C1-C2,1.498
C2=O3,1.191
C2-O4,1.379
O4-O5,1.428
O5-C6,1.379
C6-C7,1.498
C6=O8,1.191
C1-H9,1.084
C1-H10,1.088
C1-H11,1.087
C7-H12,1.084
C7-H13,1.088
C7-H14,1.087

angle,value (degrees)
C1-C2-O3,128.2
C1-C2-O4,107.7
O3-C2-O4,124.1
C2-O4-O5,110.2
O4-O5-C6,110.2
O5-C6-C7,107.8
O5-C6-O8,124.1
C7-C6-O8,128.2